# Computed bond lengths and angles (isolated molecules, atoms numbered as in the SMILES, hydrogens last)

## Nc1ccc(/C=N/C(=O)CC2CCC2)cc1

| bond | length (Å) |
| --- | --- |
| N1-C2 | 1.386 |
| C2:C3 | 1.403 |
| C3:C4 | 1.380 |
| C4:C5 | 1.400 |
| C5-C6 | 1.454 |
| C6=N7 | 1.281 |
| N7-C8 | 1.415 |
| C8=O9 | 1.211 |
| C8-C10 | 1.507 |
| C10-C11 | 1.508 |
| C11-C12 | 1.545 |
| C12-C13 | 1.545 |
| C13-C14 | 1.544 |
| C5:C15 | 1.395 |
| C15:C16 | 1.386 |
| C16:C2 | 1.397 |
| C14-C11 | 1.545 |

| angle | value (degrees) |
| --- | --- |
| N1-C2-C3 | 120.2 |
| N1-C2-C16 | 120.7 |
| C3-C2-C16 | 119.0 |
| C2-C3-C4 | 120.6 |
| C3-C4-C5 | 120.6 |
| C4-C5-C6 | 121.8 |
| C4-C5-C15 | 118.7 |
| C6-C5-C15 | 119.4 |
| C5-C6-N7 | 123.1 |
| C6-N7-C8 | 115.3 |
| N7-C8-O9 | 123.1 |
| N7-C8-C10 | 113.2 |
| O9-C8-C10 | 123.6 |
| C8-C10-C11 | 113.2 |

## Nc1ccc(/C=N\C(=O)CC2CCC2)cc1

| bond | length (Å) |
| --- | --- |
| N1-C2 | 1.386 |
| C2:C3 | 1.398 |
| C3:C4 | 1.384 |
| C4:C5 | 1.399 |
| C5-C6 | 1.467 |
| C6=N7 | 1.274 |
| N7-C8 | 1.394 |
| C8=O9 | 1.212 |
| C8-C10 | 1.515 |
| C10-C11 | 1.510 |
| C11-C12 | 1.545 |
| C12-C13 | 1.545 |
| C13-C14 | 1.544 |
| C5:C15 | 1.401 |
| C15:C16 | 1.383 |
| C16:C2 | 1.400 |
| C14-C11 | 1.545 |

| angle | value (degrees) |
| --- | --- |
| N1-C2-C3 | 120.7 |
| N1-C2-C16 | 120.5 |
| C3-C2-C16 | 118.7 |
| C2-C3-C4 | 120.1 |
| C3-C4-C5 | 121.5 |
| C4-C5-C6 | 117.4 |
| C4-C5-C15 | 118.1 |
| C6-C5-C15 | 124.5 |
| C5-C6-N7 | 129.9 |
| C6-N7-C8 | 125.4 |
| N7-C8-O9 | 122.6 |
| N7-C8-C10 | 113.7 |
| O9-C8-C10 | 123.5 |
| C8-C10-C11 | 112.7 |

## Nc1ccc(/C=N\C(=O)C[SiH3])cc1

| bond | length (Å) |
| --- | --- |
| N1-C2 | 1.386 |
| C2:C3 | 1.399 |
| C3:C4 | 1.383 |
| C4:C5 | 1.401 |
| C5-C6 | 1.467 |
| C6=N7 | 1.274 |
| N7-C8 | 1.395 |
| C8=O9 | 1.213 |
| C8-C10 | 1.503 |
| C10-Si11 | 1.884 |
| C5:C12 | 1.399 |
| C12:C13 | 1.383 |
| C13:C2 | 1.398 |

| angle | value (degrees) |
| --- | --- |
| N1-C2-C3 | 120.5 |
| N1-C2-C13 | 120.7 |
| C3-C2-C13 | 118.8 |
| C2-C3-C4 | 120.9 |
| C3-C4-C5 | 120.5 |
| C4-C5-C6 | 124.6 |
| C4-C5-C12 | 118.2 |
| C6-C5-C12 | 117.2 |
| C5-C6-N7 | 130.4 |
| C6-N7-C8 | 126.2 |
| N7-C8-O9 | 122.8 |
| N7-C8-C10 | 113.8 |
| O9-C8-C10 | 123.2 |
| C8-C10-Si11 | 114.4 |